Reaction enthalpies from bond strengths (calculated, isolated molecules, 298.15 K, bond dissociation enthalpies in kJ/mol, machine-learned potential, ±2 kJ/mol):

NC(=O)C(F)NC(=O)c1ccccc1 + hydrogen peroxide (OO) → NC(=O)O + O=C(NC(O)F)c1ccccc1
Broken: C-C in NC(=O)C(F)NC(=O)c1ccccc1 363, O-O in hydrogen peroxide (OO) 210
Formed: C-O in NC(=O)O 457, C-O in O=C(NC(O)F)c1ccccc1 439
ΔH = 573 - 896 = -323 kJ/mol

C#CC(C)CCl + chloromethane (CCl) → ethane (CC) + C#CC(Cl)CCl
Broken: C-C in C#CC(C)CCl 331, C-Cl in chloromethane (CCl) 350
Formed: C-C in ethane (CC) 377, C-Cl in C#CC(Cl)CCl 292
ΔH = 681 - 669 = 12 kJ/mol